**Bonds broken and formed (computed, gas phase, 298.15 K, bond dissociation enthalpies in kJ/mol, machine-learned potential, ±3 kJ/mol)**

O=C(NCS)c1cccc(Cl)c1 + chlorine, ClCl -> O=C(NCS)c1cccc(Cl)c1Cl + hydrogen chloride, Cl
Broken: C-H in O=C(NCS)c1cccc(Cl)c1 472.0, Cl-Cl in chlorine, ClCl 242.0
Formed: C-Cl in O=C(NCS)c1cccc(Cl)c1Cl 383.5, H-Cl in hydrogen chloride, Cl 431.1
ΔH = 714.0 - 814.6 = -100.6 kJ/mol

O=C(NCS)c1cccc(F)c1 + methane, C -> Cc1cccc(F)c1 + O=CNCS
Broken: C-C in O=C(NCS)c1cccc(F)c1 427.6, C-H in methane, C 438.0
Formed: C-C in Cc1cccc(F)c1 433.3, C-H in O=CNCS 397.5
ΔH = 865.6 - 830.8 = 34.8 kJ/mol

O=C(NC[N+](=O)[O-])c1cccc(C2CC2)c1 + hydrogen fluoride, F -> O=[N+]([O-])CF + NC(=O)c1cccc(C2CC2)c1
Broken: C-N in O=C(NC[N+](=O)[O-])c1cccc(C2CC2)c1 400.8, F-H in hydrogen fluoride, F 570.3
Formed: C-F in O=[N+]([O-])CF 455.2, N-H in NC(=O)c1cccc(C2CC2)c1 462.7
ΔH = 971.1 - 917.9 = 53.2 kJ/mol

O=C(NC[N+](=O)[O-])c1cccc(S)c1 + hydrogen, [H][H] -> NC[N+](=O)[O-] + O=Cc1cccc(S)c1
Broken: N-C in O=C(NC[N+](=O)[O-])c1cccc(S)c1 400.6, H-H in hydrogen, [H][H] 435.4
Formed: N-H in NC[N+](=O)[O-] 424.9, C-H in O=Cc1cccc(S)c1 381.3
ΔH = 836.0 - 806.2 = 29.8 kJ/mol

O=C(NC[N+](=O)[O-])c1cccc([N+](=O)[O-])c1 + hydrogen, [H][H] -> nitromethane, C[N+](=O)[O-] + NC(=O)c1cccc([N+](=O)[O-])c1
Broken: C-N in O=C(NC[N+](=O)[O-])c1cccc([N+](=O)[O-])c1 400.3, H-H in hydrogen, [H][H] 435.4
Formed: C-H in nitromethane, C[N+](=O)[O-] 422.7, N-H in NC(=O)c1cccc([N+](=O)[O-])c1 465.7
ΔH = 835.7 - 888.4 = -52.7 kJ/mol

O=C(NCc1ccccc1)c1cccc(F)c1 + methane, C -> Cc1cccc(C(=O)NCc2ccccc2)c1 + hydrogen fluoride, F
Broken: C-F in O=C(NCc1ccccc1)c1cccc(F)c1 528.6, C-H in methane, C 438.0
Formed: C-C in Cc1cccc(C(=O)NCc2ccccc2)c1 433.1, F-H in hydrogen fluoride, F 570.3
ΔH = 966.6 - 1003.4 = -36.8 kJ/mol